Conformers, calculated (isolated molecules, atoms numbered as in the SMILES, hydrogens last, machine-learned potential, ±0.1 kcal/mol)

CCO[C@]1([Si](C)(C)C)CCC[C@@H]1Oc1cnsc1[N+](=O)[O-]:

| conformer | shape | ΔE (kcal/mol) |
| --- | --- | --- |
| 1 | C1-C2-O3-C4 -179°; C2-O3-C4-Si5 75°; O3-C4-Si5-C6 26°; C11-C12-O13-C14 163°; C12-O13-C14-C15 -6° | 0.00 |
| 2 | C1-C2-O3-C4 179°; C2-O3-C4-Si5 77°; O3-C4-Si5-C6 25°; C11-C12-O13-C14 169°; C12-O13-C14-C15 -29° | 0.09 |
| 3 | C1-C2-O3-C4 -169°; C2-O3-C4-Si5 -43°; O3-C4-Si5-C6 73°; C11-C12-O13-C14 77°; C12-O13-C14-C15 -1° | 0.28 |
| 4 | C1-C2-O3-C4 165°; C2-O3-C4-Si5 59°; O3-C4-Si5-C6 -78°; C11-C12-O13-C14 170°; C12-O13-C14-C15 -38° | 1.49 |
| 5 | C1-C2-O3-C4 -169°; C2-O3-C4-Si5 -45°; O3-C4-Si5-C6 -52°; C11-C12-O13-C14 62°; C12-O13-C14-C15 -107° | 1.57 |

C[C@H](O)/C=C/C(=O)c1ccc(N)cc1:

| conformer | shape | ΔE (kcal/mol) |
| --- | --- | --- |
| 1 | C1-C2-O3-H19 55°; C1-C2-C4-C5 122°; C4-C5-C6-O7 9°; C5-C6-C8-C9 -171°; C10-C11-N12-H24 158° | 0.00 |
| 2 | C1-C2-O3-H19 -178°; C1-C2-C4-C5 -122°; C4-C5-C6-O7 146°; C5-C6-C8-C9 -28°; C10-C11-N12-H24 159° | 0.75 |
| 3 | C1-C2-O3-H19 -70°; C1-C2-C4-C5 -5°; C4-C5-C6-O7 -11°; C5-C6-C8-C9 -12°; C10-C11-N12-H24 -24° | 1.09 |
| 4 | C1-C2-O3-H19 179°; C1-C2-C4-C5 110°; C4-C5-C6-O7 147°; C5-C6-C8-C9 154°; C10-C11-N12-H24 -24° | 1.23 |
| 5 | C1-C2-O3-H19 -60°; C1-C2-C4-C5 129°; C4-C5-C6-O7 -148°; C5-C6-C8-C9 29°; C10-C11-N12-H24 -26° | 1.58 |

C[C@H](O)/C=C\C(=O)c1ccc(N)cc1:

| conformer | shape | ΔE (kcal/mol) |
| --- | --- | --- |
| 1 | C1-C2-O3-H19 171°; C1-C2-C4-C5 -162°; C4-C5-C6-O7 -29°; C5-C6-C8-C9 -13°; C10-C11-N12-H24 -159°; hydrogen bond O3-H···O7 2.00 Å | 0.00 |
| 2 | C1-C2-O3-H19 171°; C1-C2-C4-C5 -164°; C4-C5-C6-O7 -26°; C5-C6-C8-C9 -12°; C10-C11-N12-H24 -23°; hydrogen bond O3-H···O7 1.98 Å | 0.01 |
| 3 | C1-C2-O3-H19 171°; C1-C2-C4-C5 -165°; C4-C5-C6-O7 -27°; C5-C6-C8-C9 166°; C10-C11-N12-H24 -159°; hydrogen bond O3-H···O7 1.97 Å | 0.04 |
| 4 | C1-C2-O3-H19 -65°; C1-C2-C4-C5 96°; C4-C5-C6-O7 -20°; C5-C6-C8-C9 166°; C10-C11-N12-H24 159°; hydrogen bond O3-H···O7 1.82 Å | 1.45 |

C[C@H](CB(O)O)CS(=O)(=O)c1c(C#N)cc2onnc2c1Cl:

| conformer | shape | ΔE (kcal/mol) |
| --- | --- | --- |
| 1 | C1-C2-C3-B4 -78°; C2-C3-B4-O5 32°; C3-B4-O5-H29 180°; C3-B4-O6-H30 17°; C1-C2-C7-S8 175°; hydrogen bond O6-H···N14 2.30 Å | 0.00 |
| 2 | C1-C2-C3-B4 76°; C2-C3-B4-O5 -168°; C3-B4-O5-H29 -175°; C3-B4-O6-H30 175°; C1-C2-C7-S8 -161° | 4.14 |
| 3 | C1-C2-C3-B4 88°; C2-C3-B4-O5 -34°; C3-B4-O5-H29 174°; C3-B4-O6-H30 180°; C1-C2-C7-S8 -152° | 5.30 |
| 4 | C1-C2-C3-B4 175°; C2-C3-B4-O5 162°; C3-B4-O5-H29 174°; C3-B4-O6-H30 -178°; C1-C2-C7-S8 71° | 5.31 |

CS/C(O)=C/C(=O)Cc1ccccc1:

| conformer | shape | ΔE (kcal/mol) |
| --- | --- | --- |
| 1 | C1-S2-C3-O4 0°; S2-C3-O4-H18 180°; C3-C5-C6-O7 0°; C5-C6-C8-C9 -80°; C6-C8-C9-C10 113°; hydrogen bond O4-H···O7 1.55 Å | 0.00 |
| 2 | C1-S2-C3-O4 1°; S2-C3-O4-H18 180°; C3-C5-C6-O7 0°; C5-C6-C8-C9 -81°; C6-C8-C9-C10 110°; hydrogen bond O4-H···O7 1.55 Å | 0.00 |
| 3 | C1-S2-C3-O4 0°; S2-C3-O4-H18 -180°; C3-C5-C6-O7 0°; C5-C6-C8-C9 -88°; C6-C8-C9-C10 -67°; hydrogen bond O4-H···O7 1.54 Å | 0.01 |
| 4 | C1-S2-C3-O4 1°; S2-C3-O4-H18 -180°; C3-C5-C6-O7 1°; C5-C6-C8-C9 85°; C6-C8-C9-C10 71°; hydrogen bond O4-H···O7 1.55 Å | 0.02 |
| 5 | C1-S2-C3-O4 0°; S2-C3-O4-H18 180°; C3-C5-C6-O7 0°; C5-C6-C8-C9 36°; C6-C8-C9-C10 72°; hydrogen bond O4-H···O7 1.53 Å | 0.02 |

CS/C(O)=C\C(=O)Cc1ccccc1:

| conformer | shape | ΔE (kcal/mol) |
| --- | --- | --- |
| 1 | C1-S2-C3-O4 141°; S2-C3-O4-H18 -18°; C3-C5-C6-O7 -8°; C5-C6-C8-C9 -75°; C6-C8-C9-C10 -69° | 0.00 |
| 2 | C1-S2-C3-O4 -138°; S2-C3-O4-H18 17°; C3-C5-C6-O7 2°; C5-C6-C8-C9 -71°; C6-C8-C9-C10 -59° | 0.47 |
| 3 | C1-S2-C3-O4 -67°; S2-C3-O4-H18 -17°; C3-C5-C6-O7 176°; C5-C6-C8-C9 -66°; C6-C8-C9-C10 153° | 1.49 |